# Enthalpies of isomers (computed, gas phase, 298.15 K)

## C11H9NO (±2 kJ/mol)

| isomer | relative enthalpy (kJ/mol) |
| --- | --- |
| O=c1ccn(-c2ccccc2)cc1 | 0.0 |
| O=C1C=CC=C[C@H]1c1ccncc1 | 61.1 |
| N#Cc1ccc([C@H]2C=COC2)cc1 | 68.7 |
| C#CCC(=O)/N=C/c1ccccc1 | 164.9 |
| C#CC[C@H](C#N)Oc1ccccc1 | 213.3 |
| C#CCOCc1ccc(C#N)cc1 | 214.7 |

## C11H15FO2 (±3 kJ/mol)

| isomer | relative enthalpy (kJ/mol) |
| --- | --- |
| CC(C)CC(O)(O)c1ccc(F)cc1 | 0.0 |
| FCCOCOCCc1ccccc1 | 113.9 |

## C11H12O4 (±1 kJ/mol)

| isomer | relative enthalpy (kJ/mol) |
| --- | --- |
| O=C(/C=C/CO)OCOc1ccccc1 | 0.0 |
| O=C(/C=C\CO)OCOc1ccccc1 | 6.0 |

## C5H11NO (±0.7 kJ/mol)

| isomer | relative enthalpy (kJ/mol) |
| --- | --- |
| C/C(=C/CN)CO | 0.0 |
| C/C(=C\CN)CO | 7.5 |